Isomers (calculated, gas phase, 298.15 K)

C2H2ClFO (±0.15 kcal/mol):

isomer: enthalpy above the lowest of these (kcal/mol)
F[C@H]1O[C@@H]1Cl: 0.0
F[C@H]1O[C@H]1Cl: 1.5

C13H23N6O4P (±0.3 kcal/mol):

CC[C@](C)(N)c1c(C=O)nnnc1C(=O)O[C@](NC)(NO)P(C)C: 0.0
CC[C@](C)(N)c1c(C=O)nnnc1C(=O)O[C@@](NC)(NO)P(C)C: 0.2